**Geometry of O=Cc1nc(Cc2cocc2C=O)cs1, C10H7NO3S (computed, gas phase, Å, at the energy minimum)**

Rotational constants (GHz): 1.001, 0.326, 0.277

22
C10H7NO3S
O -3.4276 2.5816 2.8090
C -3.2023 1.6963 2.0164
C -1.9008 1.0213 1.9069
N -1.6722 0.0658 1.0424
C -0.3867 -0.3864 1.1595
C 0.0951 -1.4714 0.2409
C 0.4002 -0.9402 -1.1251
C -0.3796 -1.0127 -2.2272
O 0.2026 -0.3748 -3.2906
C 1.3740 0.1136 -2.8512
C 1.5642 -0.1919 -1.5360
C 2.7473 0.1701 -0.7700
O 2.9338 -0.1339 0.3912
C 0.3554 0.2439 2.1240
S -0.5707 1.4364 2.9143
H -3.9585 1.3250 1.3090
H -0.6844 -2.2291 0.1663
H 0.9857 -1.9319 0.6627
H -1.3402 -1.4546 -2.4167
H 1.9731 0.6459 -3.5684
H 3.5011 0.7566 -1.3221
H 1.3905 0.0702 2.3647